## Reaction enthalpies from bond strengths, calculated (gas phase, 298.15 K, bond dissociation enthalpies in kcal/mol, from a machine-learned potential, ±0.6 kcal/mol)

C=C(C)CC(=O)OC(C)Cc1ccc(Cl)cc1 + F (hydrogen fluoride) -> C=C(C)F + CC(=O)OC(C)Cc1ccc(Cl)cc1
Broken: C-C in C=C(C)CC(=O)OC(C)Cc1ccc(Cl)cc1 95.5, F-H in F (hydrogen fluoride) 136.3
Formed: C-F in C=C(C)F 124.8, C-H in CC(=O)OC(C)Cc1ccc(Cl)cc1 98.9
ΔH = 231.8 - 223.7 = 8.1 kcal/mol

C=C(C)CC(C)OC(=O)CC(F)F + O (water) -> O=C(O)CC(F)F + C=C(C)CC(C)O
Broken: C-O in C=C(C)CC(C)OC(=O)CC(F)F 103.4, O-H in O (water) 118.6
Formed: C-O in O=C(O)CC(F)F 110.4, O-H in C=C(C)CC(C)O 107.4
ΔH = 222.0 - 217.8 = 4.2 kcal/mol